**Bond dissociation enthalpy by substituent (computed, gas phase, 298.15 K, from a machine-learned potential, ±3 kJ/mol)**

| substituent | molecule | product | bond dissociation enthalpy (kJ/mol) |
| --- | --- | --- | --- |
| aminomethyl | NCc1ccc2ccc(Br)nc2c1 | NCc1ccc2c[c]c(Br)nc2c1 + [H] | 478.9 |
| tert-butyl | CC(C)(C)c1ccc2ccc(Br)nc2c1 | CC(C)(C)c1ccc2c[c]c(Br)nc2c1 + [H] | 478.9 |
| benzyl | Brc1ccc2ccc(Cc3ccccc3)cc2n1 | Brc1[c]cc2ccc(Cc3ccccc3)cc2n1 + [H] | 479.0 |
| H | Brc1ccc2ccccc2n1 | Brc1[c]cc2ccccc2n1 + [H] | 479.0 |
| methoxycarbonyl | COC(=O)c1ccc2ccc(Br)nc2c1 | COC(=O)c1ccc2c[c]c(Br)nc2c1 + [H] | 479.0 |
| phenyl | Brc1ccc2ccc(-c3ccccc3)cc2n1 | Brc1[c]cc2ccc(-c3ccccc3)cc2n1 + [H] | 479.0 |
| hydroxymethyl | OCc1ccc2ccc(Br)nc2c1 | OCc1ccc2c[c]c(Br)nc2c1 + [H] | 479.2 |
| carboxy | O=C(O)c1ccc2ccc(Br)nc2c1 | O=C(O)c1ccc2c[c]c(Br)nc2c1 + [H] | 479.2 |
| ethynyl | C#Cc1ccc2ccc(Br)nc2c1 | C#Cc1ccc2c[c]c(Br)nc2c1 + [H] | 479.3 |
| formyl | O=Cc1ccc2ccc(Br)nc2c1 | O=Cc1ccc2c[c]c(Br)nc2c1 + [H] | 479.4 |
| carbamoyl | NC(=O)c1ccc2ccc(Br)nc2c1 | NC(=O)c1ccc2c[c]c(Br)nc2c1 + [H] | 479.4 |
| methylsulfonyl | CS(=O)(=O)c1ccc2ccc(Br)nc2c1 | CS(=O)(=O)c1ccc2c[c]c(Br)nc2c1 + [H] | 479.5 |
| methylthio | CSc1ccc2ccc(Br)nc2c1 | CSc1ccc2c[c]c(Br)nc2c1 + [H] | 479.6 |
| dimethylamino | CN(C)c1ccc2ccc(Br)nc2c1 | CN(C)c1ccc2c[c]c(Br)nc2c1 + [H] | 479.7 |
| trifluoromethyl | FC(F)(F)c1ccc2ccc(Br)nc2c1 | FC(F)(F)c1ccc2c[c]c(Br)nc2c1 + [H] | 479.7 |
| acetamido | CC(=O)Nc1ccc2ccc(Br)nc2c1 | CC(=O)Nc1ccc2c[c]c(Br)nc2c1 + [H] | 479.7 |
| mercapto | Sc1ccc2ccc(Br)nc2c1 | Sc1ccc2c[c]c(Br)nc2c1 + [H] | 479.9 |
| cyano | N#Cc1ccc2ccc(Br)nc2c1 | N#Cc1ccc2c[c]c(Br)nc2c1 + [H] | 479.9 |
| methoxy | COc1ccc2ccc(Br)nc2c1 | COc1ccc2c[c]c(Br)nc2c1 + [H] | 480.0 |
| hydroxy | Oc1ccc2ccc(Br)nc2c1 | Oc1ccc2c[c]c(Br)nc2c1 + [H] | 480.2 |